Conformers of C[Si](C)(C)C(=O)CC(=O)c1ccc(N)cc1, calculated (gas phase, atoms numbered as in the SMILES, hydrogens last, from a machine-learned potential, ±0.4 kJ/mol)

conformer	shape	relative energy (kJ/mol)
1	C1-Si2-C5-O6 144°; Si2-C5-C7-C8 -59°; C5-C7-C8-O9 99°; C7-C8-C10-C11 -178°; C12-C13-N14-H30 24°	0.0
2	C1-Si2-C5-O6 -25°; Si2-C5-C7-C8 61°; C5-C7-C8-O9 -97°; C7-C8-C10-C11 -5°; C12-C13-N14-H30 159°	0.0
3	C1-Si2-C5-O6 170°; Si2-C5-C7-C8 -60°; C5-C7-C8-O9 1°; C7-C8-C10-C11 -2°; C12-C13-N14-H30 24°	4.5
4	C1-Si2-C5-O6 -64°; Si2-C5-C7-C8 -60°; C5-C7-C8-O9 -4°; C7-C8-C10-C11 -179°; C12-C13-N14-H30 -24°	4.6